Conformers (computed, isolated molecules, atoms numbered as in the SMILES, hydrogens last, from a machine-learned potential, ±0.4 kJ/mol)

O=S(=O)(C[C@H](O)N1CC[C@@H]2NCCC[C@@H]21)c1nnno1

conformer	shape	energy above the lowest (kJ/mol)
1	O1-S2-C4-C5 171°; S2-C4-C5-O6 -169°; C4-C5-O6-H24 163°; C4-C5-N7-C8 73°; O1-S2-C16-N17 -105°; C9 on C10 equatorial; N7 on C15 axial	0.00
2	O1-S2-C4-C5 41°; S2-C4-C5-O6 -169°; C4-C5-O6-H24 165°; C4-C5-N7-C8 77°; O1-S2-C16-N17 18°	8.58
3	O1-S2-C4-C5 -38°; S2-C4-C5-O6 -64°; C4-C5-O6-H24 -178°; C4-C5-N7-C8 -76°; O1-S2-C16-N17 171°; C9 on C10 axial; N7 on C15 equatorial	20.21
4	O1-S2-C4-C5 56°; S2-C4-C5-O6 -74°; C4-C5-O6-H24 58°; C4-C5-N7-C8 62°; O1-S2-C16-N17 113°; C9 on C10 axial; N7 on C15 equatorial; hydrogen bond O6-H···O1 2.11 Å	20.72
5	O1-S2-C4-C5 -37°; S2-C4-C5-O6 -63°; C4-C5-O6-H24 -178°; C4-C5-N7-C8 -81°; O1-S2-C16-N17 167°	22.18

NCc1nc[nH]c1C(=O)Nc1nc2ccc(C(N)=O)cc2[nH]1

conformer	shape	energy above the lowest (kJ/mol)
1	H23-N1-C2-C3 67°; N1-C2-C3-N4 -134°; N6-C7-C8-O9 -9°; C7-C8-N10-C11 178°; C8-N10-C11-N12 179°; hydrogen bond N10-H···N1 1.83 Å; hydrogen bond N22-H···O9 2.03 Å	0.00
2	H23-N1-C2-C3 174°; N1-C2-C3-N4 134°; N6-C7-C8-O9 9°; C7-C8-N10-C11 -179°; C8-N10-C11-N12 -178°; hydrogen bond N10-H···N1 1.83 Å; hydrogen bond N22-H···O9 2.02 Å	2.88
3	H23-N1-C2-C3 -51°; N1-C2-C3-N4 18°; N6-C7-C8-O9 -6°; C7-C8-N10-C11 180°; C8-N10-C11-N12 179°; hydrogen bond N22-H···O9 2.05 Å	30.12